**Bond lengths and angles (computed, gas phase, atoms numbered as in the SMILES, hydrogens last)**

C=CC/C=C/C(=O)CCc1ccccc1

| bond | length (Å) |
| --- | --- |
| C1=C2 | 1.332 |
| C2-C3 | 1.506 |
| C3-C4 | 1.493 |
| C4=C5 | 1.338 |
| C5-C6 | 1.475 |
| C6=O7 | 1.219 |
| C6-C8 | 1.517 |
| C8-C9 | 1.535 |
| C9-C10 | 1.505 |
| C10:C11 | 1.396 |
| C11:C12 | 1.391 |
| C12:C13 | 1.391 |
| C13:C14 | 1.391 |
| C14:C15 | 1.391 |
| C15:C10 | 1.395 |
| C1-H16 | 1.081 |
| C1-H17 | 1.082 |
| C2-H18 | 1.084 |
| C3-H19 | 1.093 |
| C3-H20 | 1.094 |
| C4-H21 | 1.084 |
| C5-H22 | 1.084 |
| C8-H23 | 1.091 |
| C8-H24 | 1.088 |
| C9-H25 | 1.090 |
| C9-H26 | 1.090 |
| C11-H27 | 1.082 |
| C12-H28 | 1.081 |
| C13-H29 | 1.081 |
| C14-H30 | 1.081 |
| C15-H31 | 1.083 |

| angle | value (degrees) |
| --- | --- |
| C1-C2-C3 | 125.0 |
| C2-C3-C4 | 113.2 |
| C3-C4-C5 | 124.1 |
| C4-C5-C6 | 125.6 |
| C5-C6-O7 | 119.3 |
| C5-C6-C8 | 121.5 |
| O7-C6-C8 | 119.2 |
| C6-C8-C9 | 110.6 |
| C8-C9-C10 | 112.3 |
| C9-C10-C11 | 120.8 |
| C9-C10-C15 | 120.6 |
| C11-C10-C15 | 118.6 |
| C10-C11-C12 | 120.7 |
| C11-C12-C13 | 120.2 |

C=CC/C=C\C(=O)CCc1ccccc1

| bond | length (Å) |
| --- | --- |
| C1=C2 | 1.332 |
| C2-C3 | 1.503 |
| C3-C4 | 1.501 |
| C4=C5 | 1.341 |
| C5-C6 | 1.482 |
| C6=O7 | 1.218 |
| C6-C8 | 1.513 |
| C8-C9 | 1.523 |
| C9-C10 | 1.504 |
| C10:C11 | 1.395 |
| C11:C12 | 1.390 |
| C12:C13 | 1.391 |
| C13:C14 | 1.391 |
| C14:C15 | 1.391 |
| C15:C10 | 1.394 |
| C1-H16 | 1.082 |
| C1-H17 | 1.080 |
| C2-H18 | 1.083 |
| C3-H19 | 1.088 |
| C3-H20 | 1.090 |
| C4-H21 | 1.085 |
| C5-H22 | 1.083 |
| C8-H23 | 1.094 |
| C8-H24 | 1.095 |
| C9-H25 | 1.090 |
| C9-H26 | 1.090 |
| C11-H27 | 1.083 |
| C12-H28 | 1.081 |
| C13-H29 | 1.081 |
| C14-H30 | 1.081 |
| C15-H31 | 1.083 |

| angle | value (degrees) |
| --- | --- |
| C1-C2-C3 | 124.0 |
| C2-C3-C4 | 110.1 |
| C3-C4-C5 | 127.3 |
| C4-C5-C6 | 125.2 |
| C5-C6-O7 | 123.0 |
| C5-C6-C8 | 115.4 |
| O7-C6-C8 | 121.6 |
| C6-C8-C9 | 113.5 |
| C8-C9-C10 | 111.3 |
| C9-C10-C11 | 120.6 |
| C9-C10-C15 | 120.8 |
| C11-C10-C15 | 118.5 |
| C10-C11-C12 | 120.9 |
| C11-C12-C13 | 120.1 |

C=CC[C@H](C#N)S(C)(=O)=O

| bond | length (Å) |
| --- | --- |
| C1=C2 | 1.331 |
| C2-C3 | 1.497 |
| C3-C4 | 1.538 |
| C4-C5 | 1.458 |
| C5#N6 | 1.156 |
| C4-S7 | 1.812 |
| S7-C8 | 1.762 |
| S7=O9 | 1.430 |
| S7=O10 | 1.432 |
| C1-H11 | 1.080 |
| C1-H12 | 1.082 |
| C2-H13 | 1.084 |
| C3-H14 | 1.089 |
| C3-H15 | 1.091 |
| C4-H16 | 1.091 |
| C8-H17 | 1.087 |
| C8-H18 | 1.086 |
| C8-H19 | 1.088 |

| angle | value (degrees) |
| --- | --- |
| C1-C2-C3 | 123.5 |
| C2-C3-C4 | 111.1 |
| C3-C4-C5 | 112.5 |
| C3-C4-S7 | 108.2 |
| C5-C4-S7 | 110.3 |
| C4-C5-N6 | 179.4 |
| C4-S7-C8 | 103.8 |
| C4-S7-O9 | 107.8 |
| C4-S7-O10 | 105.6 |
| C8-S7-O9 | 108.8 |
| C8-S7-O10 | 108.8 |
| O9-S7-O10 | 120.6 |

O=[N+]([O-])CCOC(F)(F)F

| bond | length (Å) |
| --- | --- |
| O1=N2 | 1.219 |
| N2-O3 | 1.218 |
| N2-C4 | 1.499 |
| C4-C5 | 1.500 |
| C5-O6 | 1.431 |
| O6-C7 | 1.342 |
| C7-F8 | 1.317 |
| C7-F9 | 1.338 |
| C7-F10 | 1.334 |
| C4-H11 | 1.088 |
| C4-H12 | 1.084 |
| C5-H13 | 1.089 |
| C5-H14 | 1.087 |

| angle | value (degrees) |
| --- | --- |
| O1-N2-O3 | 125.9 |
| O1-N2-C4 | 117.4 |
| O3-N2-C4 | 116.7 |
| N2-C4-C5 | 111.3 |
| C4-C5-O6 | 106.3 |
| C5-O6-C7 | 114.9 |
| O6-C7-F8 | 108.3 |
| O6-C7-F9 | 112.0 |
| O6-C7-F10 | 112.5 |
| F8-C7-F9 | 108.6 |
| F8-C7-F10 | 108.7 |
| F9-C7-F10 | 106.7 |

COC[C@H]1NC(=O)[C@@H]1OC(F)(F)F

| bond | length (Å) |
| --- | --- |
| C1-O2 | 1.412 |
| O2-C3 | 1.407 |
| C3-C4 | 1.504 |
| C4-N5 | 1.464 |
| N5-C6 | 1.365 |
| C6=O7 | 1.198 |
| C6-C8 | 1.547 |
| C8-O9 | 1.415 |
| O9-C10 | 1.342 |
| C10-F11 | 1.342 |
| C10-F12 | 1.335 |
| C10-F13 | 1.315 |
| C8-C4 | 1.548 |
| C1-H14 | 1.093 |
| C1-H15 | 1.085 |
| C1-H16 | 1.094 |
| C3-H17 | 1.097 |
| C3-H18 | 1.098 |
| C4-H19 | 1.089 |
| N5-H20 | 1.006 |
| C8-H21 | 1.089 |

| angle | value (degrees) |
| --- | --- |
| C1-O2-C3 | 111.7 |
| O2-C3-C4 | 107.4 |
| C3-C4-N5 | 114.6 |
| C3-C4-C8 | 116.6 |
| N5-C4-C8 | 86.8 |
| C4-N5-C6 | 96.4 |
| N5-C6-O7 | 134.4 |
| N5-C6-C8 | 90.4 |
| O7-C6-C8 | 135.2 |
| C6-C8-O9 | 112.5 |
| C6-C8-C4 | 86.0 |
| O9-C8-C4 | 117.0 |
| C8-O9-C10 | 114.6 |
| O9-C10-F11 | 112.1 |

CCC(=O)/C=C\C[N+](=O)[O-]

| bond | length (Å) |
| --- | --- |
| C1-C2 | 1.516 |
| C2-C3 | 1.508 |
| C3=O4 | 1.218 |
| C3-C5 | 1.482 |
| C5=C6 | 1.338 |
| C6-C7 | 1.493 |
| C7-N8 | 1.500 |
| N8=O9 | 1.219 |
| N8-O10 | 1.221 |
| C1-H11 | 1.088 |
| C1-H12 | 1.088 |
| C1-H13 | 1.088 |
| C2-H14 | 1.094 |
| C2-H15 | 1.094 |
| C5-H16 | 1.082 |
| C6-H17 | 1.081 |
| C7-H18 | 1.084 |
| C7-H19 | 1.089 |

| angle | value (degrees) |
| --- | --- |
| C1-C2-C3 | 113.4 |
| C2-C3-O4 | 122.3 |
| C2-C3-C5 | 116.3 |
| O4-C3-C5 | 121.4 |
| C3-C5-C6 | 123.5 |
| C5-C6-C7 | 124.7 |
| C6-C7-N8 | 110.9 |
| C7-N8-O9 | 116.7 |
| C7-N8-O10 | 117.9 |
| O9-N8-O10 | 125.3 |